Reaction enthalpies from bond strengths, computed (isolated molecules, 298.15 K, bond dissociation enthalpies in kcal/mol, ±0.5 kcal/mol):

CS(=O)CS(C)=O + N → CS(N)=O + CS(C)=O
Broken: S-C in CS(=O)CS(C)=O 51.7, N-H in N 107.2
Formed: S-N in CS(N)=O 59.2, C-H in CS(C)=O 101.5
ΔH = 158.9 - 160.7 = -1.8 kcal/mol